**Enthalpies of isomers of C11H17ClN4O2S (computed, isolated molecules, 298.15 K, ±1.2 kJ/mol)**

{"isomer": "CN(c1nnon1)[C@@H]1C[C@@H](Cl)[C@H]1O[C@@H]1CCCSC1", "relative_enthalpy_kj_per_mol": 0}
{"isomer": "CN(c1nnon1)[C@@H]1C[C@H](Cl)[C@@H]1O[C@@H]1CCCSC1", "relative_enthalpy_kj_per_mol": 0}
{"isomer": "CN(c1nnon1)[C@@H]1C[C@H](Cl)[C@@H]1O[C@H]1CCCSC1", "relative_enthalpy_kj_per_mol": 1}
{"isomer": "CN(c1nnon1)[C@@H]1C[C@@H](Cl)[C@@H]1O[C@H]1CCCSC1", "relative_enthalpy_kj_per_mol": 6}